Geometry, calculated (gas phase, Å, at the energy minimum)

22
C6H12O3S
H 0.6108 -2.7926 -0.6170
O 1.2126 1.3428 0.4300
H 0.5541 0.3717 -1.9053
H 1.0417 -0.7434 2.6914
H 2.0053 -3.3727 0.2998
H 0.3970 0.9075 2.7573
H -0.9015 1.9844 -2.9885
H -0.6601 -0.4712 3.1509
H 0.6239 2.0108 0.0516
S 2.0771 -1.0279 0.1711
C -0.1343 0.0685 -1.1181
H -2.5893 2.2911 -2.3281
C -1.5817 1.9426 -2.1476
C 1.2280 -2.6130 0.2603
C -1.3299 0.9782 -1.0797
O -1.0245 2.3786 -0.9016
C 0.6297 0.0971 0.2021
O -0.3022 -0.2525 1.1844
H -2.1645 0.6510 -0.4746
H 0.6182 -2.6748 1.1578
C 0.1572 -0.1276 2.5248
H -0.4675 -0.9487 -1.3212
SMILES: CO[C@](O)(C[C@@H]1CO1)SC

26
C8H16ClP
C 1.2670 -0.3296 -0.0912
C -2.8891 1.8131 0.2942
H -3.8539 1.5065 -0.0791
H 4.0041 -1.6921 -0.3514
H -1.8414 3.7275 0.7152
H 2.0222 0.3264 -0.5268
Cl 1.4655 -0.1240 1.6953
H -0.2399 -0.1004 -1.5675
H 0.7060 -2.8122 1.4348
C -0.1229 0.1319 -0.5048
C 3.2528 -2.3510 0.0826
H -0.4943 -2.8803 0.1237
H -0.8721 -0.4517 0.0347
H -3.0608 3.8287 -0.6326
H -0.2293 1.8583 0.7728
C 0.5510 -3.0429 0.3813
H -2.6262 1.4130 1.2631
H 0.7775 -4.0941 0.2060
C -2.4149 3.2038 -0.0354
H 3.5465 -3.3787 -0.1290
P 1.6306 -2.0379 -0.7056
H 0.3609 2.1984 -0.8447
H 3.2206 -2.1992 1.1606
C -0.3758 1.6175 -0.2820
C -1.7689 2.0167 -0.6863
H -2.0153 1.8524 -1.7278
SMILES: CP(C)[C@H](Cl)CCC1CC1